# Geometry, computed (gas phase, Å, at the energy minimum)

## CS[C@@H](Br)CC(F)F, C4H7BrF2S

15
C4H7BrF2S
C 0.007 -0.112 0.136
H -2.293 -1.576 1.170
C 1.048 2.055 -0.633
Br 1.234 -0.250 1.681
S -0.519 -1.710 -0.451
F -0.075 2.737 -0.277
H -0.829 -2.344 1.844
H 1.766 2.146 0.178
F 1.560 2.672 -1.729
C -1.471 -2.259 0.971
H -1.870 -3.237 0.717
H 0.003 0.683 -1.842
H 1.590 0.113 -1.303
C 0.687 0.637 -0.993
H -0.838 0.444 0.533

Rotational constants (GHz): 1.465, 0.713, 0.547

## N#CC[P@@H]COc1ccccc1, C9H10NOP

22
C9H10NOP
N 3.369 -2.041 1.497
H -1.320 0.964 -3.757
C -0.987 1.208 -2.758
H -1.176 -0.814 -2.034
H 0.860 -3.919 1.916
C -0.041 -0.267 1.689
C 0.901 -2.895 1.546
P -0.071 -1.802 2.703
H 0.977 0.135 1.716
H 0.485 -2.858 0.541
C -0.909 0.208 -1.804
H -0.709 0.461 2.157
C 2.287 -2.450 1.508
C -0.212 2.813 -1.152
H -0.701 3.297 -3.184
H -1.339 -2.243 2.265
O -0.440 -0.541 0.359
C -0.479 0.514 -0.513
C -0.640 2.519 -2.438
H 0.063 3.825 -0.892
C -0.128 1.817 -0.179
H 0.211 2.070 0.813

Rotational constants (GHz): 1.688, 0.388, 0.372

## COC(=O)[C@@H]1CCC[C@H](NO)C1, C8H15NO3

27
C8H15NO3
H -2.429 -1.210 -0.526
C 1.180 1.473 -0.843
C -0.909 -1.175 0.976
C 2.586 3.189 -0.117
H 0.707 -0.612 -2.564
H -1.188 0.845 0.342
C 0.642 0.100 -0.529
H 1.779 3.917 -0.110
H -0.810 0.126 -2.098
C -0.584 -1.904 -1.402
H -1.646 0.009 3.576
H -1.079 -2.333 -2.273
O 0.856 2.157 -1.780
H -2.306 -1.981 2.181
H 0.232 -2.582 -1.135
O -1.223 -0.794 3.265
C -0.355 0.198 0.632
C -0.013 -0.534 -1.749
C -1.566 -1.816 -0.238
H 3.108 3.250 -1.069
N -1.914 -1.057 2.029
H -1.937 -2.811 0.020
H 0.124 0.633 1.507
O 2.070 1.870 0.084
H 1.487 -0.511 -0.200
H -0.081 -1.812 1.317
H 3.268 3.365 0.707

Rotational constants (GHz): 1.356, 0.564, 0.425

## CS(=O)(=O)[C@@]1(S(=O)(=O)c2ccccc2)CC[C@@H]2CCCC[C@]2(Br)N1, C16H22BrNO4S2

46
C16H22BrNO4S2
O 1.317 -3.217 0.208
H -2.163 1.090 -0.272
C -1.649 3.167 -0.218
H 1.650 -0.467 0.843
H -0.020 -1.209 4.486
H 1.273 -3.779 -2.499
S 0.182 -2.446 -0.218
H -0.949 -0.498 -1.953
C 0.080 -1.762 2.418
C 0.758 1.905 -0.334
H 2.470 1.314 -1.482
H 1.096 -2.128 2.460
H 0.924 2.935 -0.649
C 0.822 -0.940 -1.068
H -2.315 1.878 -1.841
H -2.654 3.562 -0.080
C -1.871 -0.819 3.468
C -0.553 -1.256 3.548
H 2.803 1.576 0.229
H 2.846 -0.859 -0.379
C 0.168 1.945 1.077
H -1.681 2.707 1.897
H 2.551 -3.250 -3.640
H -1.114 3.884 -0.842
C 2.079 1.165 -0.476
C -1.711 1.829 -0.938
H -3.602 -0.581 2.217
O 2.607 -0.583 -3.015
S 1.487 -1.441 -2.755
C 1.916 -0.322 -0.205
H -0.228 0.962 1.343
C 2.098 -3.095 -2.662
C -0.622 -1.815 1.218
C -0.950 3.001 1.141
H -2.359 -0.425 4.348
C -0.298 1.321 -1.274
H -0.538 3.960 1.457
H 0.954 2.174 1.799
N -0.317 -0.106 -1.263
O 0.348 -1.436 -3.624
H 2.842 -3.169 -1.876
Br 0.137 2.051 -3.116
C -1.950 -1.405 1.132
C -2.572 -0.902 2.267
H -2.477 -1.495 0.195
O -0.814 -3.021 -1.075

Rotational constants (GHz): 0.243, 0.196, 0.131

## CS(=O)(=O)[C@@]1(S(=O)(=O)c2ccccc2)CC[C@H]2CCCC[C@@]2(Br)N1, C16H22BrNO4S2

46
C16H22BrNO4S2
C 0.342 3.281 2.178
C 0.712 2.459 4.411
H 0.727 0.016 0.948
C -0.530 2.220 1.964
C -0.118 -1.621 0.030
H 0.142 -4.975 -2.060
C -0.362 0.840 -0.572
S -1.343 2.075 0.414
C 0.990 2.985 -2.127
H 0.374 2.748 -2.989
C 0.962 3.399 3.415
Br -0.762 -2.463 1.754
O -1.278 3.336 -0.274
H 0.854 -4.304 0.216
H -1.563 -3.989 -0.592
C -0.964 -0.986 -2.212
H -1.875 -3.526 -2.256
H 2.176 -4.056 -0.916
C -1.236 0.442 -1.763
H -2.149 -1.678 -0.590
S 1.253 1.529 -1.164
H -1.083 1.154 -2.572
C -1.178 -3.399 -1.425
H 1.895 -2.080 0.596
H -2.278 0.521 -1.453
H 0.524 3.996 1.391
H -0.360 0.679 4.962
C -1.177 -1.923 -1.026
H 0.578 -3.397 -2.686
C -0.166 1.404 4.184
C 0.206 -3.918 -1.800
O 1.986 1.888 0.018
O -2.610 1.444 0.642
C 1.244 -2.242 -0.265
H 1.203 2.551 5.369
H -1.670 -1.246 -3.003
C -0.802 1.279 2.955
C 1.177 -3.714 -0.644
H 0.538 3.757 -1.517
H 1.641 4.218 3.599
H 1.665 -1.667 -1.094
N -0.023 -0.219 0.312
H -1.491 0.472 2.758
O 1.791 0.530 -2.047
H 1.993 3.256 -2.450
H 0.041 -1.076 -2.621

Rotational constants (GHz): 0.261, 0.169, 0.131

## CS(=O)(=O)[C@@]1(S(=O)(=O)c2ccccc2)CC[C@H]2CCCC[C@]2(Br)N1, C16H22BrNO4S2

46
C16H22BrNO4S2
O 1.481 -3.303 1.223
C 1.042 0.356 1.175
O -0.585 -2.905 2.557
C 2.291 2.545 1.480
C -1.581 -0.906 0.731
S 0.062 -3.112 1.294
H -0.552 -5.304 1.230
H -2.763 1.666 -3.630
H 0.146 2.047 3.245
H 3.012 3.202 0.993
C -1.357 0.135 1.819
H -0.662 2.801 -4.266
H 3.072 0.730 0.578
C 0.658 0.087 -2.730
C -0.285 -1.575 0.268
C -0.716 -4.494 0.521
C -0.114 2.340 2.226
H 1.724 -1.313 0.206
C -0.275 1.097 1.363
H 1.600 -0.384 -2.493
H 1.521 1.780 -3.718
H -2.275 -1.681 1.050
H -1.075 2.856 2.272
H 0.618 3.635 0.679
S -0.480 -2.067 -1.497
C -0.626 1.863 -3.729
C -1.770 0.022 -2.679
H -2.676 -0.503 -2.412
H -1.070 -0.339 2.757
N 0.884 -0.751 0.293
H -1.777 -4.298 0.397
Br 1.694 -0.279 2.995
H -2.290 0.675 1.985
C -1.810 1.229 -3.369
H 2.698 2.287 2.458
C -0.533 -0.529 -2.356
C 0.605 1.291 -3.418
H 1.083 4.137 2.295
H -2.030 -0.406 -0.128
O 0.721 -2.754 -1.876
O -1.760 -2.702 -1.635
C 0.956 3.266 1.652
H -0.233 -4.700 -0.428
C 2.132 1.279 0.646
H 1.827 1.545 -0.371
H -0.533 1.436 0.348

Rotational constants (GHz): 0.240, 0.191, 0.129